## Reaction enthalpies from bond strengths, computed (gas phase, 298.15 K, bond dissociation enthalpies in kcal/mol, ±0.4 kcal/mol)

FCN=CBr + hydrogen chloride, Cl -> ClCN=CBr + hydrogen fluoride, F: ΔH -1.5 kcal/mol
  broken: C-F in FCN=CBr 101.7, Cl-H in hydrogen chloride, Cl 103.0
  formed: C-Cl in ClCN=CBr 69.9, F-H in hydrogen fluoride, F 136.3